Distorted molecules, computed positions (Å) and forces (eV/Å, ±0.009). Atoms in the order of the SMILES, hydrogens last

C=C(C)[C@@](O)(CC#CC)OC:

Energy above the relaxed shape: 0.377 eV

25
positions, forces
C -2.822 0.229 0.786 -0.010 -0.028 0.015
C -1.719 -0.518 0.746 0.007 0.017 0.001
C -1.640 -1.878 1.374 0.018 0.023 0.008
C -0.455 -0.033 0.061 0.026 -0.037 -0.001
O -0.731 1.170 -0.594 -0.030 -0.006 0.001
C 0.679 0.157 1.082 0.018 -0.014 0.005
C 1.820 0.843 0.479 -0.027 -0.008 0.018
C 2.712 1.449 -0.063 0.048 0.024 -0.024
C 3.822 2.154 -0.699 -0.013 -0.007 0.001
O 0.034 -1.007 -0.840 -0.032 0.082 0.094
C -0.847 -1.296 -1.913 -2.933 4.306 3.445
H -3.710 -0.137 1.283 0.002 0.002 0.000
H -2.855 1.205 0.329 0.003 0.012 -0.013
H -1.310 -2.624 0.651 0.002 -0.011 -0.005
H -2.610 -2.171 1.768 -0.005 -0.001 0.006
H -0.922 -1.895 2.196 -0.014 -0.003 -0.012
H 0.122 1.549 -0.835 0.025 0.010 -0.011
H 0.293 0.744 1.915 -0.005 0.004 0.008
H 0.983 -0.819 1.457 -0.005 0.010 -0.005
H 4.522 1.450 -1.144 -0.005 -0.002 0.005
H 4.360 2.758 0.029 0.003 0.002 0.003
H 3.461 2.815 -1.485 -0.002 -0.004 0.007
H -1.796 -1.699 -1.554 -0.058 0.071 0.055
H -0.406 -1.950 -2.449 3.054 -4.498 -3.669
H -1.047 -0.407 -2.509 -0.066 0.056 0.072

N#C[C@@H]1C[C@@H]1CN:

Energy above the relaxed shape: 0.323 eV

15
positions, forces
N -1.010 -2.383 -1.094 0.040 -0.087 -0.167
C -0.108 -1.701 -0.844 -1.410 -0.719 0.207
C 0.902 -0.819 -0.455 4.249 0.016 -3.761
C 1.345 -0.601 0.927 -0.202 -0.146 1.297
C 0.667 0.491 0.171 -0.784 0.797 0.566
C -0.765 0.835 0.468 0.018 0.241 0.290
N -1.400 1.384 -0.726 0.024 -0.024 0.005
H 1.782 -0.822 -1.249 -1.908 -0.040 1.654
H 0.759 -1.142 1.655 0.028 0.179 0.249
H 2.396 -0.510 1.152 0.014 -0.113 -0.156
H 1.275 1.322 -0.157 -0.003 -0.108 -0.156
H -1.269 -0.053 0.868 0.003 0.002 0.004
H -0.785 1.597 1.248 -0.072 0.007 -0.008
H -2.309 1.761 -0.495 0.003 -0.003 0.003
H -1.560 0.643 -1.397 -0.002 -0.002 -0.026

C=C(C)C/N=C(/C[N+](=O)[O-])OC:

Energy above the relaxed shape: 5.217 eV

24
positions, forces
C 1.583 -3.204 -1.120 -8.210 4.911 1.077
C 1.577 -1.778 -1.041 -10.755 -12.144 -0.402
C 2.707 -1.237 -1.104 10.490 5.696 -2.431
C 0.216 -1.105 -0.925 5.539 4.188 -2.267
N 0.395 -0.231 0.210 1.137 -0.323 1.258
C -0.556 0.452 0.614 -2.616 2.021 -0.545
C -0.607 1.443 1.755 3.159 -3.993 1.804
N -0.500 2.799 1.470 -2.029 4.682 -4.017
O -0.368 3.165 0.266 0.810 -1.538 1.116
O -0.825 3.649 2.279 0.480 -0.653 1.666
O -1.668 0.420 -0.123 -3.947 -0.225 -1.377
C -2.974 1.151 0.188 13.294 4.323 9.410
H 0.445 -3.629 -1.035 3.041 0.459 -0.258
H 2.318 -3.854 -1.246 3.388 -2.318 -0.477
H 2.727 -0.483 -1.877 0.245 0.456 -0.885
H 3.585 -1.880 -1.256 -0.401 0.222 0.317
H 2.795 -0.611 -0.305 1.097 1.728 2.721
H 0.165 -0.436 -1.902 -0.282 -0.984 1.777
H -0.542 -1.749 -0.960 -3.132 -2.454 0.412
H 0.316 1.178 2.305 -0.178 0.292 -0.016
H -1.357 1.247 2.497 -0.735 0.222 -0.074
H -2.622 2.257 0.158 -1.029 -1.618 -0.218
H -3.682 1.040 -0.333 -9.166 -2.640 -8.009
H -3.196 0.993 1.256 -0.200 -0.311 -0.581